**Effects of one substituent, computed (isolated molecules, 298.15 K, ±0.02 eV)**

**Bond dissociation enthalpy**

substituent: molecule; product; bond dissociation enthalpy (eV)
- amino: NCC(N)C[N+](=O)[O-]; [CH2]N + N[CH]C[N+](=O)[O-]; 3.244
- acetamido: CC(=O)NCC(N)C[N+](=O)[O-]; [CH2]NC(C)=O + N[CH]C[N+](=O)[O-]; 3.289
- benzyl: NC(CCc1ccccc1)C[N+](=O)[O-]; N[CH]C[N+](=O)[O-] + [CH2]Cc1ccccc1; 3.497
- carboxy: NC(CC(=O)O)C[N+](=O)[O-]; N[CH]C[N+](=O)[O-] + [CH2]C(=O)O; 3.340
- ethynyl: C#CCC(N)C[N+](=O)[O-]; C#C[CH2] + N[CH]C[N+](=O)[O-]; 3.007
- cyano: N#CCC(N)C[N+](=O)[O-]; [CH2]C#N + N[CH]C[N+](=O)[O-]; 3.160
- methyl: CCC(N)C[N+](=O)[O-]; [CH2]C + N[CH]C[N+](=O)[O-]; 3.441
- phenyl: NC(Cc1ccccc1)C[N+](=O)[O-]; N[CH]C[N+](=O)[O-] + [CH2]c1ccccc1; 2.986

substituent: molecule; product; bond dissociation enthalpy (eV)
- methyl: CCC(N)(O)C1CC1; CCC([NH])(O)C1CC1 + [H]; 4.415
- 4-(trifluoromethyl)phenyl: NC(O)(Cc1ccc(C(F)(F)F)cc1)C1CC1; [NH]C(O)(Cc1ccc(C(F)(F)F)cc1)C1CC1 + [H]; 4.447
- silyl: NC(O)(C[SiH3])C1CC1; [NH]C(O)(C[SiH3])C1CC1 + [H]; 4.407
- propynyl: CC#CCC(N)(O)C1CC1; CC#CCC([NH])(O)C1CC1 + [H]; 4.469
- 4-fluorophenyl: NC(O)(Cc1ccc(F)cc1)C1CC1; [NH]C(O)(Cc1ccc(F)cc1)C1CC1 + [H]; 4.428
- isopropenyl: C=C(C)CC(N)(O)C1CC1; C=C(C)CC([NH])(O)C1CC1 + [H]; 4.417
- H: CC(N)(O)C1CC1; CC([NH])(O)C1CC1 + [H]; 4.416

**Deprotonation enthalpy**

substituent: molecule; product; deprotonation enthalpy (eV)
- methyl: Cc1cccc2cc(C(N)=O)[nH]c12; Cc1cccc2cc(C(N)=O)[n-]c12; 14.708
- ethynyl: C#Cc1cccc2cc(C(N)=O)[nH]c12; C#Cc1cccc2cc(C(N)=O)[n-]c12; 14.601
- amino: NC(=O)c1cc2cccc(N)c2[nH]1; NC(=O)c1cc2cccc(N)c2[n-]1; 14.610
- cyano: N#Cc1cccc2cc(C(N)=O)[nH]c12; N#Cc1cccc2cc(C(N)=O)[n-]c12; 14.252
- methoxy: COc1cccc2cc(C(N)=O)[nH]c12; COc1cccc2cc(C(N)=O)[n-]c12; 14.730
- acetamido: CC(=O)Nc1cccc2cc(C(N)=O)[nH]c12; CC(=O)Nc1cccc2cc(C(N)=O)[n-]c12; 14.353
- hydroxymethyl: NC(=O)c1cc2cccc(CO)c2[nH]1; NC(=O)c1cc2cccc(CO)c2[n-]1; 14.428
- acetoxy: CC(=O)Oc1cccc2cc(C(N)=O)[nH]c12; CC(=O)Oc1cccc2cc(C(N)=O)[n-]c12; 14.391